## Geometry, calculated (isolated molecules, Å, at the energy minimum)

### C[C@@H]1[C@H](F)CN[C@@H]1O[C@H](Cl)B(O)O, C6H12BClFNO3

25
C[C@@H]1[C@H](F)CN[C@@H]1O[C@H](Cl)B(O)O C6H12BClFNO3
F 0.69 -0.21 2.29
O -0.56 0.19 -0.32
C 1.42 -1.06 0.17
H -2.16 0.50 1.15
H -1.38 0.03 -2.20
C 2.00 1.18 0.86
H 0.36 -2.82 -0.48
O -3.03 0.60 0.74
H 1.27 1.95 -0.95
H -0.36 -2.04 0.93
H 2.36 -1.35 -0.29
C 0.58 -2.30 0.45
N 1.65 1.10 -0.57
H 0.76 -0.33 -1.81
H 3.04 1.50 0.97
B -2.91 0.64 -0.61
H 1.37 1.87 1.42
H 2.61 -0.62 1.96
C -1.46 0.60 -1.28
Cl -1.13 2.33 -1.84
C 1.77 -0.23 1.40
H -4.81 0.76 -0.92
O -3.99 0.71 -1.42
C 0.80 -0.03 -0.76
H 1.12 -2.98 1.10

Rotational constants (GHz): 1.056, 0.469, 0.397

### C[C@@H]1[C@@H](C(F)F)OC[C@@H]1F, C6H9F3O

19
C[C@@H]1[C@@H](C(F)F)OC[C@@H]1F C6H9F3O
F -1.82 0.40 -1.53
C -1.61 -0.25 1.19
C -0.82 -0.52 -1.23
H 1.14 -0.95 -1.99
C -0.44 -0.42 0.24
C 0.45 -0.11 -1.93
H -1.25 -0.16 2.21
H 2.50 1.33 1.02
F 2.37 -0.64 0.76
H 0.11 -1.33 0.48
H -2.18 0.65 0.94
C 0.55 0.75 0.22
F 1.37 0.42 2.39
H 0.07 1.68 0.55
H -1.19 -1.50 -1.53
H 0.27 0.30 -2.92
O 1.00 0.93 -1.11
H -2.28 -1.10 1.13
C 1.76 0.53 1.10

Rotational constants (GHz): 2.144, 1.040, 0.821

### C[C@@H]1[C@@H](F)CO[C@H]1C(F)F, C6H9F3O

19
C[C@@H]1[C@@H](F)CO[C@H]1C(F)F C6H9F3O
C 0.48 1.44 -0.95
H 1.56 -1.56 1.46
H -0.16 0.23 1.87
O -0.21 1.56 0.29
C 1.64 -1.05 0.51
H 1.12 -0.35 -2.03
C 0.33 -0.00 -1.37
C -2.00 0.07 0.83
F -2.57 0.98 1.64
F -0.88 -0.16 -2.05
H 1.53 1.69 -0.81
H 2.20 -0.13 0.67
C -0.49 0.27 0.83
H -2.45 0.14 -0.16
H 0.03 2.12 -1.67
H 2.20 -1.68 -0.17
F -2.27 -1.16 1.34
H -0.32 -1.66 -0.17
C 0.25 -0.74 -0.05

Rotational constants (GHz): 1.823, 1.015, 0.951

### C[C@H]1[C@@H](C(F)F)OC[C@@H]1F, C6H9F3O

19
C[C@H]1[C@@H](C(F)F)OC[C@@H]1F C6H9F3O
C -1.61 -0.24 -0.50
H -1.24 1.69 1.30
H -1.33 0.43 -1.32
C 0.65 1.76 0.19
F 0.29 1.01 2.41
H 1.38 2.37 0.72
C 0.86 -0.54 0.06
H 1.52 -0.85 0.89
H 0.46 -1.30 -1.94
H -0.82 -0.96 1.38
C 0.96 -1.59 -1.02
H 0.13 2.38 -0.55
H -2.56 0.11 -0.09
C -0.33 1.12 1.16
H -1.77 -1.23 -0.92
O 1.30 0.69 -0.49
F 0.41 -2.74 -0.56
F 2.26 -1.85 -1.30
C -0.55 -0.27 0.59

Rotational constants (GHz): 2.138, 0.925, 0.824

### C[C@@H]1[C@@H](N(C)CCC(=O)c2cccs2)CCC[C@@]1(C)[N+](=O)[O-], C16H24N2O3S

46
C[C@@H]1[C@@H](N(C)CCC(=O)c2cccs2)CCC[C@@]1(C)[N+](=O)[O-] C16H24N2O3S
H 2.11 3.11 0.27
H 2.26 -0.56 0.51
C -3.74 -0.37 1.77
N 0.81 1.63 -0.39
C 1.71 -2.52 -1.25
C 0.52 -0.30 1.72
H -0.34 0.02 -0.93
H 0.43 2.42 -2.35
H 2.55 0.02 -1.90
S -3.14 0.19 0.27
C -0.48 -2.60 0.01
H 1.15 0.48 -2.87
H 2.78 2.16 -1.07
C -1.83 2.68 0.22
C 2.16 2.11 -0.16
O -1.56 3.75 0.75
H -4.24 -1.32 1.83
H 0.81 0.70 2.02
C 1.48 -0.15 -2.05
N 1.68 -2.96 1.15
H -1.01 -2.03 -0.76
H -0.55 -3.66 -0.23
C -3.52 0.54 2.78
H -3.83 0.37 3.80
H 0.80 -0.99 2.51
H -0.57 -0.31 1.64
H 2.78 -2.38 -1.08
H -2.57 2.53 2.93
H -0.97 -2.43 0.96
H -1.75 1.43 -1.55
C -2.57 1.65 0.98
H 0.21 -1.79 -2.63
C -1.40 2.40 -1.20
H -1.86 3.16 -1.84
C 1.18 -0.68 0.40
H 1.83 -1.88 -3.30
O 1.04 -3.80 1.77
C 0.97 -2.16 0.04
C 0.11 2.53 -1.30
C -2.85 1.69 2.32
H 0.37 3.55 -1.00
C 0.72 0.22 -0.77
H 1.53 -3.57 -1.49
C 1.26 -1.62 -2.40
H 2.67 1.47 0.56
O 2.86 -2.72 1.34

Rotational constants (GHz): 0.369, 0.210, 0.166

### C[C@@H]1[C@@H](N(C)CCC(=O)c2cccs2)CCC[C@]1(C)[N+](=O)[O-], C16H24N2O3S

46
C[C@@H]1[C@@H](N(C)CCC(=O)c2cccs2)CCC[C@]1(C)[N+](=O)[O-] C16H24N2O3S
N -0.24 -3.40 0.95
H 1.21 -2.00 -0.62
C 0.89 2.09 -2.69
S 2.42 2.84 -2.44
H -2.83 -3.57 0.06
H 2.24 2.46 1.03
C 0.23 -0.21 1.38
H -1.30 -0.35 -0.10
H -1.77 -3.02 -1.23
N 0.69 1.07 0.84
C -2.25 -2.72 -0.30
O 0.78 -3.14 1.57
H -2.34 -3.05 2.41
C -0.50 -0.99 0.27
C 2.10 1.48 -4.58
C 0.88 1.40 -3.88
H -1.71 -1.28 4.06
H 0.90 3.47 -0.41
H -2.93 -1.89 -0.51
H 4.04 2.47 -4.20
H -0.83 3.79 -0.51
H 1.13 -0.77 1.63
H 2.30 1.01 -5.53
O -1.25 1.55 -1.95
C 0.44 -1.28 -0.90
C -0.60 -0.07 2.66
H 1.68 1.83 2.58
C -0.34 2.10 0.73
H -1.47 0.57 2.46
H 0.93 -0.36 -1.20
C 1.87 1.57 1.53
H 0.01 0.85 -4.21
H -0.27 -2.06 3.43
C -1.11 -1.42 3.16
C -1.25 -2.26 0.74
H -0.10 -1.67 -1.76
H -0.01 0.43 3.42
H -1.31 1.63 0.58
C -0.22 2.16 -1.73
O -0.52 -4.51 0.53
H 2.66 0.82 1.49
C 3.03 2.24 -3.91
C -1.95 -2.08 2.09
H -0.40 2.71 1.65
C -0.08 2.99 -0.47
H -2.82 -1.45 1.88

Rotational constants (GHz): 0.464, 0.159, 0.143